A relaxed molecule, computed positions (Å). Atoms in the order of the SMILES, hydrogens last

# C=CC[C@](O)(OC)c1ccccc1

| atom | x (Å) | y (Å) | z (Å) |
| --- | --- | --- | --- |
| C1 | -0.839 | -2.479 | -1.934 |
| C2 | -1.526 | -1.485 | -1.373 |
| C3 | -1.223 | -0.038 | -1.597 |
| C4 | -0.926 | 0.723 | -0.301 |
| O5 | -2.034 | 0.679 | 0.569 |
| O6 | -0.675 | 2.045 | -0.719 |
| C7 | -0.352 | 2.948 | 0.330 |
| C8 | 0.258 | 0.122 | 0.429 |
| C9 | 0.108 | -0.609 | 1.603 |
| C10 | 1.218 | -1.186 | 2.214 |
| C11 | 2.481 | -1.037 | 1.656 |
| C12 | 2.635 | -0.304 | 0.483 |
| C13 | 1.528 | 0.270 | -0.128 |
| H14 | -0.004 | -2.282 | -2.593 |
| H15 | -1.091 | -3.512 | -1.744 |
| H16 | -2.348 | -1.713 | -0.706 |
| H17 | -0.370 | 0.075 | -2.264 |
| H18 | -2.072 | 0.468 | -2.066 |
| H19 | -2.782 | 1.029 | 0.078 |
| H20 | -1.132 | 2.961 | 1.091 |
| H21 | 0.599 | 2.689 | 0.797 |
| H22 | -0.275 | 3.927 | -0.131 |
| H23 | -0.875 | -0.724 | 2.034 |
| H24 | 1.093 | -1.752 | 3.127 |
| H25 | 3.342 | -1.486 | 2.132 |
| H26 | 3.615 | -0.180 | 0.044 |
| H27 | 1.644 | 0.848 | -1.034 |